Tautomers, calculated (gas phase, 298.15 K, ±0.9 kcal/mol)

tautomer A: tautomer B, ΔH (A to B) (kcal/mol), ΔG (A to B) (kcal/mol)
C=Cc1[nH]nc(C)c1Oc1c(CC)cccc1C(F)(F)F: CC=C1N=NC(C)=C1Oc1c(CC)cccc1C(F)(F)F, 17.7, 16.7
C=Cc1[nH]nc(C)c1Oc1c(CC)cccc1C(F)(F)F: C=Cc1n[nH]c(C)c1Oc1c(CC)cccc1C(F)(F)F, 0.5, 0.4
C=Cc1[nH]nc2c(C)c(C)c(NC(=O)c3ccccc3)cc12: C=Cc1n[nH]c2c(C)c(C)c(N=C(O)c3ccccc3)cc12, 5.9, 4.9
C=Cc1[nH]nc2c(C)c(C)c(NC(=O)c3ccccc3)cc12: C=c1c(C)c(NC(=O)c2ccccc2)cc2c(=CC)[nH]nc12, 28.4, 28.0
C=Cc1[nH]nc2c(C)c(C)c(NC(=O)c3ccccc3)cc12: C=c1c(C)c(N=C(O)c2ccccc2)cc2c(=CC)[nH]nc12, 36.2, 35.8
C=Cc1[nH]nc2c(C)c(C)c(NC(=O)c3ccccc3)cc12: CC=C1N=Nc2c1cc(N=C(O)c1ccccc1)c(C)c2C, 17.8, 17.0